**Reaction enthalpies from bond strengths (computed, isolated molecules, 298.15 K, bond dissociation enthalpies in kJ/mol, machine-learned potential, ±1.8 kJ/mol)**

CC(O)CCCO + C -> COCCCC(C)O + [H][H]
Broken: O-H in CC(O)CCCO 440, C-H in C 438
Formed: O-C in COCCCC(C)O 353, H-H in [H][H] 435
ΔH = 878 - 788 = 90 kJ/mol

CC(O)CN + BrBr -> Br + CC(O)C(N)Br
Broken: H-C in CC(O)CN 392, Br-Br in BrBr 192
Formed: H-Br in Br 365, C-Br in CC(O)C(N)Br 293
ΔH = 584 - 658 = -74 kJ/mol

CC(O)Cl + CCl -> CC(C)O + ClCl
Broken: C-Cl in CC(O)Cl 353, C-Cl in CCl 350
Formed: C-C in CC(C)O 363, Cl-Cl in ClCl 242
ΔH = 703 - 605 = 98 kJ/mol